## Tautomers, computed (isolated molecules, 298.15 K, ±2 kJ/mol)

tautomer A                tautomer B                ΔH (A to B) (kJ/mol)  ΔG (A to B) (kJ/mol)  B at equilibrium (%)
OC1=CC(c2ccccc2)CN1C1CC1  O=C1CC(c2ccccc2)CN1C1CC1  -106                  -107                  >99
C#CCC=C([SiH3])S          C#CCCC([SiH3])=S          15                    19                    <1